Conformers, calculated (isolated molecules, atoms numbered as in the SMILES, hydrogens last, ±0.4 kJ/mol):

**CC[C@@H]1CCC(=O)[C@H](CN)C1**

conformer,shape,relative energy (kJ/mol)
1,C1-C2-C3-C4 -64°; C6-C8-C9-N10 -64°; C8-C9-N10-H25 76°,0.0
2,C1-C2-C3-C4 -173°; C6-C8-C9-N10 65°; C8-C9-N10-H25 59°,1.9
3,C1-C2-C3-C4 62°; C6-C8-C9-N10 -65°; C8-C9-N10-H25 -168°,3.2
4,C1-C2-C3-C4 -63°; C6-C8-C9-N10 -64°; C8-C9-N10-H25 59°,3.9
5,C1-C2-C3-C4 -63°; C6-C8-C9-N10 173°; C8-C9-N10-H25 76°,5.5

**CN(C)COC(=N)Cc1ccc(C(F)(F)F)cc1**

conformer,shape,relative energy (kJ/mol)
1,C1-N2-C4-O5 65°; N2-C4-O5-C6 177°; C4-O5-C6-N7 0°; O5-C6-C8-C9 175°; C6-C8-C9-C10 94°,0.0
2,C1-N2-C4-O5 65°; N2-C4-O5-C6 175°; C4-O5-C6-N7 4°; O5-C6-C8-C9 66°; C6-C8-C9-C10 91°,2.1
3,C1-N2-C4-O5 -66°; N2-C4-O5-C6 129°; C4-O5-C6-N7 12°; O5-C6-C8-C9 63°; C6-C8-C9-C10 81°,3.1
4,C1-N2-C4-O5 -64°; N2-C4-O5-C6 164°; C4-O5-C6-N7 10°; O5-C6-C8-C9 62°; C6-C8-C9-C10 76°,10.2
5,C1-N2-C4-O5 -70°; N2-C4-O5-C6 94°; C4-O5-C6-N7 12°; O5-C6-C8-C9 71°; C6-C8-C9-C10 76°,11.0

**CS[C@@H](N)c1nnc(NCB(O)O)o1**

conformer,shape,relative energy (kJ/mol)
1,C1-S2-C3-N4 171°; S2-C3-N4-H19 -56°; S2-C3-C5-N6 96°; N7-C8-N9-C10 -14°; C8-N9-C10-B11 -61°,0.0
2,C1-S2-C3-N4 171°; S2-C3-N4-H19 -55°; S2-C3-C5-N6 98°; N7-C8-N9-C10 15°; C8-N9-C10-B11 61°,10.2
3,C1-S2-C3-N4 65°; S2-C3-N4-H19 -67°; S2-C3-C5-N6 107°; N7-C8-N9-C10 -3°; C8-N9-C10-B11 -66°; hydrogen bond O12-H···N7 1.93 Å,10.3
4,C1-S2-C3-N4 65°; S2-C3-N4-H19 64°; S2-C3-C5-N6 121°; N7-C8-N9-C10 -12°; C8-N9-C10-B11 73°,10.4
5,C1-S2-C3-N4 158°; S2-C3-N4-H19 -82°; S2-C3-C5-N6 -127°; N7-C8-N9-C10 3°; C8-N9-C10-B11 65°; hydrogen bond O13-H···N7 1.93 Å,14.9

**CC(=O)O[C@@H](O)C(=O)OCN**

conformer,shape,relative energy (kJ/mol)
1,C1-C2-O4-C5 176°; C2-O4-C5-O6 -73°; O4-C5-O6-H16 109°; O4-C5-C7-O8 -137°; C5-C7-O9-C10 -178°; hydrogen bond O6-H···O8 2.15 Å,0.0
2,C1-C2-O4-C5 -175°; C2-O4-C5-O6 89°; O4-C5-O6-H16 89°; O4-C5-C7-O8 -103°; C5-C7-O9-C10 -177°; hydrogen bond O6-H···O8 2.13 Å,0.6
3,C1-C2-O4-C5 -178°; C2-O4-C5-O6 -69°; O4-C5-O6-H16 79°; O4-C5-C7-O8 41°; C5-C7-O9-C10 179°; hydrogen bond O6-H···O3 2.27 Å,1.7
4,C1-C2-O4-C5 178°; C2-O4-C5-O6 -178°; O4-C5-O6-H16 66°; O4-C5-C7-O8 -47°; C5-C7-O9-C10 180°,7.8
5,C1-C2-O4-C5 179°; C2-O4-C5-O6 68°; O4-C5-O6-H16 -73°; O4-C5-C7-O8 12°; C5-C7-O9-C10 -178°; hydrogen bond O6-H···O3 2.18 Å,10.3

**CN(C)[C@@H](C=O)/C=C\P(C)C**

conformer,shape,relative energy (kJ/mol)
1,C1-N2-C4-C5 63°; N2-C4-C5-O6 -142°; N2-C4-C7-C8 139°; C7-C8-P9-C10 92°,0.0
2,C1-N2-C4-C5 -71°; N2-C4-C5-O6 140°; N2-C4-C7-C8 102°; C7-C8-P9-C10 134°,2.5
3,C1-N2-C4-C5 61°; N2-C4-C5-O6 13°; N2-C4-C7-C8 141°; C7-C8-P9-C10 122°,7.9
4,C1-N2-C4-C5 175°; N2-C4-C5-O6 -137°; N2-C4-C7-C8 -48°; C7-C8-P9-C10 99°,10.1

**C[S@@](=O)[C@H](C#N)C[C@H]1CO1**

conformer,shape,relative energy (kJ/mol)
1,C1-S2-C4-C5 -44°; S2-C4-C7-C8 -64°; C4-C7-C8-C9 -132°,0.0
2,C1-S2-C4-C5 65°; S2-C4-C7-C8 -161°; C4-C7-C8-C9 94°,3.0
3,C1-S2-C4-C5 -44°; S2-C4-C7-C8 -61°; C4-C7-C8-C9 98°,3.2
4,C1-S2-C4-C5 52°; S2-C4-C7-C8 -83°; C4-C7-C8-C9 -136°,4.1
5,C1-S2-C4-C5 -49°; S2-C4-C7-C8 76°; C4-C7-C8-C9 89°,5.1